Computed electron affinities of radicals (isolated molecules, 298.15 K, machine-learned potential, ±2 kJ/mol):

| radical | anion | electron affinity (kJ/mol) |
| --- | --- | --- |
| COC1CCCC([O])O1 | COC1CCCC([O-])O1 | 240.1 |